## Isomers, computed (isolated molecules, 298.15 K, from a machine-learned potential, ±1 kJ/mol)

### C12H15N

isomer: enthalpy above the lowest of these (kJ/mol)
Nc1ccc(/C=C/C2CCC2)cc1: 0
Nc1ccc(/C=C\C2CCC2)cc1: 7

### C3H7NO3S

CS(=O)(=O)/C=N/CO: 0
CS(=O)(=O)/C=N\CO: 24

### C11H15FN4O2

CCc1[nH]cnc1NC(=O)[C@H]1CC[C@@]1(F)C(N)=O: 0
CCc1[nH]cnc1NC(=O)[C@H]1CC[C@]1(F)C(N)=O: 1

### C12H14O2

COC/C=C/[C@H](C=O)c1ccccc1: 0
COC/C=C\[C@H](C=O)c1ccccc1: 3